Bond lengths and angles of N#CN1CO[C@@H](OC[C@@H](/C=N\O)S(N)(=O)=O)C1, computed (isolated molecules, atoms numbered as in the SMILES, hydrogens last)

bond     length (Å)
N1#C2    1.162
C2-N3    1.339
N3-C4    1.484
C4-O5    1.414
O5-C6    1.405
C6-O7    1.398
O7-C8    1.419
C8-C9    1.521
C9-C10   1.502
C10=N11  1.275
N11-O12  1.401
C9-S13   1.795
S13-N14  1.632
S13=O15  1.428
S13=O16  1.433
C6-C17   1.513
C17-N3   1.471

angle       value (degrees)
N1-C2-N3    177.9
C2-N3-C4    117.3
C2-N3-C17   118.0
C4-N3-C17   107.8
N3-C4-O5    104.4
C4-O5-C6    108.4
O5-C6-O7    112.8
O5-C6-C17   103.7
O7-C6-C17   106.4
C6-O7-C8    114.7
O7-C8-C9    107.2
C8-C9-C10   110.2
C8-C9-S13   110.9
C10-C9-S13  108.0